Calculated reaction enthalpies from bond strengths (isolated molecules, 298.15 K, bond dissociation enthalpies in kcal/mol, ±0.5 kcal/mol):

CC(N)C(=O)NCCN + ClCl -> CC(Cl)C(=O)NCCN + NCl; broken C-N in CC(N)C(=O)NCCN 81.6, Cl-Cl in ClCl 57.8; formed C-Cl in CC(Cl)C(=O)NCCN 78.5, N-Cl in NCl 61.3; ΔH 139.4 - 139.8 = -0.4 kcal/mol

C=CCC(=NO)C(C)C + ClCl -> Cl + C=CC(Cl)C(=NO)C(C)C; broken H-C in C=CCC(=NO)C(C)C 86.0, Cl-Cl in ClCl 57.8; formed H-Cl in Cl 103.0, C-Cl in C=CC(Cl)C(=NO)C(C)C 67.3; ΔH 143.8 - 170.3 = -26.5 kcal/mol